Conformers (computed, gas phase, atoms numbered as in the SMILES, hydrogens last, ±0.1 kcal/mol)

CS[C@@H]1CCCNCC1:

conformer: shape; relative energy (kcal/mol)
- 1: C1-S2-C3-C4 -71°; 0.00
- 2: C1-S2-C3-C4 -54°; 0.04
- 3: C1-S2-C3-C4 -173°; 0.13
- 4: C1-S2-C3-C4 57°; 0.64
- 5: C1-S2-C3-C4 -163°; 1.01

C=C(c1cnc(Br)cn1)N(C)C:

conformer: shape | relative energy (kcal/mol)
- 1: C1-C2-C3-C4 147°; C1-C2-N10-C11 124° | 0.00
- 2: C1-C2-C3-C4 73°; C1-C2-N10-C11 8° | 2.80

CC#CC(=O)Cc1ccc(OC)cc1:

- 1: C3-C4-C6-C7 66°; C4-C6-C7-C8 -103°; C9-C10-O11-C12 179° | 0.00
- 2: C3-C4-C6-C7 66°; C4-C6-C7-C8 75°; C9-C10-O11-C12 -1° | 0.01
- 3: C3-C4-C6-C7 -66°; C4-C6-C7-C8 103°; C9-C10-O11-C12 180° | 0.02
- 4: C3-C4-C6-C7 70°; C4-C6-C7-C8 71°; C9-C10-O11-C12 179° | 0.11
- 5: C3-C4-C6-C7 61°; C4-C6-C7-C8 71°; C9-C10-O11-C12 180° | 0.12

CC(=O)Oc1ccc(CF)cc1:

- 1: C1-C2-O4-C5 180°; C2-O4-C5-C6 121°; C7-C8-C9-F10 6° | 0.00
- 2: C1-C2-O4-C5 0°; C2-O4-C5-C6 90°; C7-C8-C9-F10 -10° | 3.93

O/N=C/c1nnoc1CC[C@@]12CCCC[C@@H]1NCCC2:

- 1: H21-O1-N2-C3 -180°; N2-C3-C4-N5 -173°; O7-C8-C9-C10 97°; C8-C9-C10-C11 -174°; C9-C10-C11-C12 68°; C10 on C11 equatorial; C20 on C11 axial; N17 on C16 equatorial; C10 on C11 axial; C12 on C11 equatorial; C15 on C16 axial | 0.00
- 2: H21-O1-N2-C3 -179°; N2-C3-C4-N5 -172°; O7-C8-C9-C10 90°; C8-C9-C10-C11 180°; C9-C10-C11-C12 60°; C10 on C11 equatorial; C20 on C11 axial; N17 on C16 equatorial; C10 on C11 axial; C12 on C11 equatorial; C15 on C16 axial | 0.07
- 3: H21-O1-N2-C3 179°; N2-C3-C4-N5 -180°; O7-C8-C9-C10 54°; C8-C9-C10-C11 69°; C9-C10-C11-C12 50°; C10 on C11 equatorial; C20 on C11 axial; N17 on C16 equatorial; C10 on C11 axial; C12 on C11 equatorial; C15 on C16 axial | 1.20
- 4: H21-O1-N2-C3 179°; N2-C3-C4-N5 177°; O7-C8-C9-C10 11°; C8-C9-C10-C11 179°; C9-C10-C11-C12 63°; C10 on C11 equatorial; C20 on C11 axial; N17 on C16 equatorial; C10 on C11 axial; C12 on C11 equatorial; C15 on C16 axial | 1.95
- 5: H21-O1-N2-C3 180°; N2-C3-C4-N5 -173°; O7-C8-C9-C10 62°; C8-C9-C10-C11 82°; C9-C10-C11-C12 -64°; C10 on C11 equatorial; C20 on C11 axial; N17 on C16 equatorial; C10 on C11 axial; C12 on C11 equatorial; C15 on C16 axial | 2.06

O/N=C/c1nnoc1CC[C@@]12CCCC[C@H]1NCCC2:

- 1: H21-O1-N2-C3 -178°; N2-C3-C4-N5 -173°; O7-C8-C9-C10 92°; C8-C9-C10-C11 -174°; C9-C10-C11-C12 72°; C10 on C11 axial; C20 on C11 equatorial; N17 on C16 equatorial; C10 on C11 axial; C12 on C11 equatorial; C15 on C16 equatorial | 0.00
- 2: H21-O1-N2-C3 -180°; N2-C3-C4-N5 -177°; O7-C8-C9-C10 107°; C8-C9-C10-C11 -64°; C9-C10-C11-C12 78°; C10 on C11 axial; C20 on C11 equatorial; N17 on C16 equatorial; C10 on C11 axial; C12 on C11 equatorial; C15 on C16 equatorial | 0.38
- 3: H21-O1-N2-C3 180°; N2-C3-C4-N5 -179°; O7-C8-C9-C10 54°; C8-C9-C10-C11 66°; C9-C10-C11-C12 47°; C10 on C11 axial; C20 on C11 equatorial; N17 on C16 equatorial; C10 on C11 axial; C12 on C11 equatorial; C15 on C16 equatorial | 1.00
- 4: H21-O1-N2-C3 180°; N2-C3-C4-N5 175°; O7-C8-C9-C10 -97°; C8-C9-C10-C11 177°; C9-C10-C11-C12 61°; C10 on C11 axial; C20 on C11 equatorial; N17 on C16 equatorial; C10 on C11 axial; C12 on C11 equatorial; C15 on C16 equatorial | 1.22
- 5: H21-O1-N2-C3 178°; N2-C3-C4-N5 174°; O7-C8-C9-C10 41°; C8-C9-C10-C11 74°; C9-C10-C11-C12 165°; C10 on C11 axial; C20 on C11 equatorial; N17 on C16 equatorial; C10 on C11 axial; C12 on C11 equatorial; C15 on C16 equatorial | 3.80